# Calculated conformers (isolated molecules, atoms numbered as in the SMILES, hydrogens last, ±0.4 kJ/mol)

## CC[C@H]1C[C@H]1c1cccs1

conformer: shape, ΔE (kJ/mol)
- 1: C1-C2-C3-C4 84°; C4-C5-C6-C7 -29°, 0.0
- 2: C1-C2-C3-C4 -158°; C4-C5-C6-C7 165°, 0.7
- 3: C1-C2-C3-C4 -12°; C4-C5-C6-C7 -38°, 8.7

## CC[C@H]1C[C@@H]1c1cccs1

- 1: C1-C2-C3-C4 -152°; C4-C5-C6-C7 29°, 0.0
- 2: C1-C2-C3-C4 83°; C4-C5-C6-C7 27°, 1.0
- 3: C1-C2-C3-C4 -153°; C4-C5-C6-C7 -122°, 1.3
- 4: C1-C2-C3-C4 84°; C4-C5-C6-C7 -30°, 2.1
- 5: C1-C2-C3-C4 -30°; C4-C5-C6-C7 29°, 6.8